Computed effects of one substituent (gas phase, 298.15 K, machine-learned potential, ±0.5 kcal/mol):

Bond dissociation enthalpy

substituent: molecule; product; bond dissociation enthalpy (kcal/mol)
cyano: CS(=O)(=O)CC(=O)Nc1cccc(C#N)c1; CS(=O)(=O)C[C]=O + N#Cc1cccc([NH])c1; 89.5
tert-butyl: CC(C)(C)c1cccc(NC(=O)CS(C)(=O)=O)c1; CC(C)(C)c1cccc([NH])c1 + CS(=O)(=O)C[C]=O; 88.9
H: CS(=O)(=O)CC(=O)Nc1ccccc1; CS(=O)(=O)C[C]=O + [NH]c1ccccc1; 88.7
acetoxy: CC(=O)Oc1cccc(NC(=O)CS(C)(=O)=O)c1; CC(=O)Oc1cccc([NH])c1 + CS(=O)(=O)C[C]=O; 89.0
methoxy: COc1cccc(NC(=O)CS(C)(=O)=O)c1; COc1cccc([NH])c1 + CS(=O)(=O)C[C]=O; 88.7
formyl: CS(=O)(=O)CC(=O)Nc1cccc(C=O)c1; CS(=O)(=O)C[C]=O + [NH]c1cccc(C=O)c1; 89.2
ethynyl: C#Cc1cccc(NC(=O)CS(C)(=O)=O)c1; C#Cc1cccc([NH])c1 + CS(=O)(=O)C[C]=O; 89.0
methoxycarbonyl: COC(=O)c1cccc(NC(=O)CS(C)(=O)=O)c1; COC(=O)c1cccc([NH])c1 + CS(=O)(=O)C[C]=O; 89.2
isopropyl: CC(C)c1cccc(NC(=O)CS(C)(=O)=O)c1; CC(C)c1cccc([NH])c1 + CS(=O)(=O)C[C]=O; 89.0
hydroxy: CS(=O)(=O)CC(=O)Nc1cccc(O)c1; CS(=O)(=O)C[C]=O + [NH]c1cccc(O)c1; 89.1
carboxy: CS(=O)(=O)CC(=O)Nc1cccc(C(=O)O)c1; CS(=O)(=O)C[C]=O + [NH]c1cccc(C(=O)O)c1; 89.2
acetamido: CC(=O)Nc1cccc(NC(=O)CS(C)(=O)=O)c1; CC(=O)Nc1cccc([NH])c1 + CS(=O)(=O)C[C]=O; 89.4

substituent: molecule; product; bond dissociation enthalpy (kcal/mol)
vinyl: C=Cc1ccc2nc(C)[nH]c2c1; C=Cc1[c]cc2nc(C)[nH]c2c1 + [H]; 112.4
methyl: Cc1ccc2nc(C)[nH]c2c1; Cc1[c]cc2nc(C)[nH]c2c1 + [H]; 112.7
isopropyl: Cc1nc2ccc(C(C)C)cc2[nH]1; Cc1nc2c[c]c(C(C)C)cc2[nH]1 + [H]; 112.3
aminomethyl: Cc1nc2ccc(CN)cc2[nH]1; Cc1nc2c[c]c(CN)cc2[nH]1 + [H]; 112.8
methoxycarbonyl: COC(=O)c1ccc2nc(C)[nH]c2c1; COC(=O)c1[c]cc2nc(C)[nH]c2c1 + [H]; 113.9
H: Cc1nc2ccccc2[nH]1; Cc1nc2c[c]ccc2[nH]1 + [H]; 113.0
dimethylamino: Cc1nc2ccc(N(C)C)cc2[nH]1; Cc1nc2c[c]c(N(C)C)cc2[nH]1 + [H]; 111.4
methylsulfonyl: Cc1nc2ccc(S(C)(=O)=O)cc2[nH]1; Cc1nc2c[c]c(S(C)(=O)=O)cc2[nH]1 + [H]; 114.6
acetamido: CC(=O)Nc1ccc2nc(C)[nH]c2c1; CC(=O)Nc1[c]cc2nc(C)[nH]c2c1 + [H]; 113.2
acetyl: CC(=O)c1ccc2nc(C)[nH]c2c1; CC(=O)c1[c]cc2nc(C)[nH]c2c1 + [H]; 112.2
methoxy: COc1ccc2nc(C)[nH]c2c1; COc1[c]cc2nc(C)[nH]c2c1 + [H]; 113.0
cyclopropyl: Cc1nc2ccc(C3CC3)cc2[nH]1; Cc1nc2c[c]c(C3CC3)cc2[nH]1 + [H]; 112.4

Deprotonation enthalpy

substituent: molecule; product; deprotonation enthalpy (kcal/mol)
formyl: N#CCC(O)CC=O; N#C[CH-]C(O)CC=O; 358.8
amino: N#CCC(O)CN; N#C[CH-]C(O)CN; 362.0
aminomethyl: N#CCC(O)CCN; N#C[CH-]C(O)CCN; 365.5
carboxy: N#CCC(O)CC(=O)O; N#C[CH-]C(O)CC(=O)O; 353.0
peroxycarboxy: N#CCC(O)CC(=O)OO; N#C[CH-]C(O)CC(=O)OO; 355.4
sulfooxy: N#CCC(O)COS(=O)(=O)O; N#C[CH-]C(O)COS(=O)(=O)O; 341.4
vinyl: C=CCC(O)CC#N; C=CCC(O)[CH-]C#N; 362.9
methoxy: COCC(O)CC#N; COCC(O)[CH-]C#N; 366.9
acetamido: CC(=O)NCC(O)CC#N; CC(=O)NCC(O)[CH-]C#N; 358.9
fluoro: N#CCC(O)CF; N#C[CH-]C(O)CF; 361.3
nitro: N#CCC(O)C[N+](=O)[O-]; N#C[CH-]C(O)C[N+](=O)[O-]; 352.5
carbamoyl: N#CCC(O)CC(N)=O; N#C[CH-]C(O)CC(N)=O; 357.9